Torsional energies of FC[C@@H]1C=CC2=CC=C[C@@H]21 (calculated, isolated molecules, the rest relaxed at each angle, atoms numbered as in the SMILES, hydrogens last, ±0.1 kcal/mol)

| F1-C2-C3-C4 angle (degrees) | torsional energy (kcal/mol) |
| --- | --- |
| -150 | 1.6 |
| -120 | 3.8 |
| -90 | 1.8 |
| -60 | 0.0 |
| -30 | 2.6 |
| 0 | 5.7 |
| 30 | 3.7 |
| 60 | 1.8 |
| 90 | 5.0 |
| 120 | 7.8 |
| 150 | 4.0 |
| 180 | 0.2 |